Reaction enthalpies from bond strengths, calculated (isolated molecules, 298.15 K, bond dissociation enthalpies in kJ/mol, from a machine-learned potential, ±2 kJ/mol):

C=NOC(=O)CCOC + BrBr -> COCBr + C=NOC(=O)CBr; broken C-C in C=NOC(=O)CCOC 347.6, Br-Br in BrBr 192.5; formed C-Br in COCBr 290.0, C-Br in C=NOC(=O)CBr 262.1; ΔH 540.1 - 552.1 = -12.0 kJ/mol